Deprotonation enthalpies, calculated (gas phase, 298.15 K, ±0.03 eV)

**CC(=O)NNC(C(=O)O)[N+](=O)[O-]**

ion formed,atom,deprotonation enthalpy (eV)
CC(=O)NN[C-](C(=O)O)[N+](=O)[O-],C,13.654
CC(=O)NNC(C(=O)[O-])[N+](=O)[O-],O,13.751
CC(=O)[N-]NC(C(=O)O)[N+](=O)[O-],N,13.950
CC(=O)N[N-]C(C(=O)O)[N+](=O)[O-],N,14.357

**CC(=O)NNC(C(=O)O)c1ccc(C#N)cc1**

ion formed,atom,deprotonation enthalpy (eV)
CC(=O)NNC(C(=O)[O-])c1ccc(C#N)cc1,O,13.924
CC(=O)[N-]NC(C(=O)O)c1ccc(C#N)cc1,N,14.204
CC(=O)NN[C-](C(=O)O)c1ccc(C#N)cc1,C,14.390
CC(=O)N[N-]C(C(=O)O)c1ccc(C#N)cc1,N,15.064